# Calculated vibrations (gas phase, harmonic)

## CC(C)(C)N1C[C@@H](S(C)(=O)=O)CC1=O, C9H17NO3S

Frequencies (harmonic, cm-1): 38, 51, 66, 97, 165, 208, 220, 224, 225, 241, 269, 281, 314, 323, 330, 347, 362, 419, 435, 438, 457, 512, 539, 588, 609, 653, 707, 765, 810, 839, 928, 941, 948, 961, 966, 971, 997, 1007, 1042, 1058, 1061, 1093, 1158, 1182, 1194, 1223, 1254, 1263, 1271, 1284, 1317, 1320, 1328, 1358, 1372, 1400, 1404, 1430, 1437, 1454, 1462, 1480, 1480, 1496, 1501, 1506, 1517, 1532, 1544, 1761, 3016, 3035, 3039, 3043, 3062, 3072, 3100, 3108, 3111, 3116, 3121, 3128, 3133, 3140, 3161, 3166, 3179
Zero-point energy: 164.6 kcal/mol
Entropy at 298.15 K (vibrations below 60 cm^-1 counted as 60): 504.5 J/(mol K)
Rotational constants (GHz): 1.156, 0.425, 0.383

## FC(F)(F)Oc1nnco1, C3HF3N2O2

Frequencies (harmonic, cm-1): 42, 79, 147, 288, 361, 377, 452, 558, 625, 647, 714, 723, 799, 840, 928, 966, 997, 1052, 1126, 1230, 1256, 1280, 1312, 1431, 1563, 1659, 3307
Zero-point energy: 35.4 kcal/mol
Entropy at 298.15 K (vibrations below 60 cm^-1 counted as 60): 370.8 J/(mol K)
Rotational constants (GHz): 3.663, 0.884, 0.812

## c1ccc(C[N@@]2C[C@@H]2C2CCC2)cc1, C13H17N

Frequencies (harmonic, cm-1): 18, 43, 46, 103, 112, 162, 221, 229, 335, 364, 366, 410, 436, 494, 556, 599, 628, 639, 710, 742, 754, 784, 831, 837, 860, 880, 912, 925, 930, 941, 960, 988, 989, 1005, 1016, 1020, 1028, 1050, 1070, 1102, 1110, 1115, 1132, 1157, 1172, 1196, 1198, 1207, 1236, 1240, 1259, 1262, 1263, 1277, 1284, 1296, 1332, 1355, 1381, 1389, 1438, 1481, 1487, 1489, 1500, 1512, 1518, 1533, 1634, 1655, 2964, 3048, 3059, 3061, 3063, 3068, 3100, 3111, 3114, 3122, 3134, 3170, 3179, 3188, 3196, 3204, 3207
Zero-point energy: 170.4 kcal/mol
Entropy at 298.15 K (vibrations below 60 cm^-1 counted as 60): 465.6 J/(mol K)
Rotational constants (GHz): 1.112, 0.470, 0.387

## C=C(/C=C/N)[N+](=O)[O-], C4H6N2O2

Frequencies (harmonic, cm-1): 41, 96, 151, 209, 328, 386, 423, 432, 468, 556, 578, 666, 705, 816, 825, 888, 930, 963, 988, 1091, 1166, 1279, 1334, 1371, 1383, 1432, 1588, 1654, 1688, 1716, 3176, 3182, 3202, 3286, 3579, 3692
Zero-point energy: 66.1 kcal/mol
Entropy at 298.15 K (vibrations below 60 cm^-1 counted as 60): 371.9 J/(mol K)
Rotational constants (GHz): 4.736, 1.171, 0.955

## CCC[C@@](O)(OC)[S@@](C)=O, C6H14O3S

Frequencies (harmonic, cm-1): 62, 79, 89, 127, 144, 192, 223, 244, 252, 285, 294, 308, 320, 361, 376, 417, 515, 609, 657, 707, 717, 749, 837, 910, 930, 953, 966, 1036, 1057, 1090, 1118, 1145, 1176, 1183, 1211, 1237, 1271, 1326, 1330, 1339, 1410, 1420, 1456, 1463, 1471, 1482, 1492, 1503, 1506, 1509, 1519, 1520, 3028, 3035, 3043, 3049, 3054, 3089, 3104, 3118, 3120, 3120, 3158, 3158, 3161, 3444
Zero-point energy: 127.6 kcal/mol
Entropy at 298.15 K (vibrations below 60 cm^-1 counted as 60): 457.1 J/(mol K)
Rotational constants (GHz): 1.496, 0.900, 0.691

## CCC[C@@](O)(OC)[S@](C)=O, C6H14O3S

Frequencies (harmonic, cm-1): 62, 75, 93, 108, 144, 166, 177, 236, 249, 262, 290, 296, 320, 345, 376, 431, 446, 633, 650, 713, 739, 756, 850, 880, 933, 946, 964, 1017, 1065, 1070, 1101, 1135, 1183, 1190, 1220, 1253, 1291, 1314, 1335, 1348, 1394, 1419, 1445, 1455, 1465, 1478, 1480, 1502, 1504, 1509, 1519, 1536, 3034, 3036, 3045, 3056, 3060, 3084, 3096, 3117, 3119, 3124, 3154, 3155, 3180, 3549
Zero-point energy: 127.5 kcal/mol
Entropy at 298.15 K (vibrations below 60 cm^-1 counted as 60): 463.8 J/(mol K)
Rotational constants (GHz): 1.751, 0.730, 0.673